One bond to hydrogen stretched or pressed, computed positions (Å) and forces (eV/Å, ±0.009). Atoms in the order of the SMILES, hydrogens last

molecule                             bond     relaxed length (Å)  length (Å)  force on H, away from its neighbour (eV/Å)  energy above the relaxed shape (eV)
COP(=O)(CCC(C)C)OC                   C1–H13   1.085               0.955       6.499                                       0.370
FC(F)(F)O[C@@H]1N[C@H]1Oc1ccccc1     C15–H23  1.080               1.187       -2.808                                      0.167
CC(=O)C/N=C/C=C\c1ccc(N)cc1          C4–H19   1.095               1.424       -4.228                                      0.949
C#CCBCF                              B4–H10   1.190               1.095       2.885                                       0.126
C=C[C@H](C[C@H](C=C)C(=C)C)C(F)(F)F  C7–H23   1.082               1.298       -4.144                                      0.548
C[C@@H](OO)N(C)C                     C6–H14   1.097               1.009       3.569                                       0.144
CN(CC1CCC1)C(=O)CF                   C1–H14   1.084               0.955       6.535                                       0.373

## COP(=O)(CCC(C)C)OC

Positions:
C1 -4.220 0.416 0.288
O2 -2.975 -0.034 -0.259
P3 -1.661 0.213 0.582
O4 -1.717 -0.158 1.997
C5 -0.449 -0.645 -0.407
C6 0.970 -0.413 0.109
C7 2.022 -1.285 -0.575
C8 3.376 -1.079 0.091
C9 2.115 -1.003 -2.069
O10 -1.396 1.767 0.355
C11 -0.803 2.552 1.396
H12 -4.239 1.504 0.327
H13 -4.904 0.101 -0.300
H14 -4.362 0.006 1.285
H15 -0.563 -0.315 -1.440
H16 -0.703 -1.707 -0.366
H17 1.242 0.638 -0.033
H18 0.992 -0.605 1.184
H19 1.727 -2.331 -0.438
H20 4.139 -1.712 -0.364
H21 3.333 -1.308 1.155
H22 3.699 -0.041 -0.017
H23 1.181 -1.219 -2.587
H24 2.364 0.046 -2.243
H25 2.895 -1.612 -2.528
H26 -1.120 3.577 1.235
H27 -1.134 2.198 2.369
H28 0.282 2.491 1.334

Forces:
C1 4.398 2.117 3.882
O2 0.128 -0.010 0.001
P3 -0.033 -0.014 0.017
O4 0.007 0.000 -0.008
C5 0.013 -0.011 -0.014
C6 0.002 -0.010 0.004
C7 -0.014 -0.019 0.028
C8 0.025 -0.010 -0.013
C9 0.009 -0.028 -0.021
O10 0.007 0.018 -0.004
C11 -0.011 -0.018 0.002
H12 0.058 0.010 0.072
H13 -4.632 -2.156 -4.017
H14 0.062 0.049 0.067
H15 -0.004 -0.003 -0.002
H16 0.000 0.016 0.001
H17 -0.001 0.000 0.004
H18 0.004 0.000 -0.006
H19 0.005 0.018 -0.003
H20 -0.014 0.011 0.013
H21 -0.002 0.004 -0.006
H22 -0.001 -0.001 -0.001
H23 -0.001 0.008 0.002
H24 0.001 0.009 0.000
H25 -0.009 0.015 0.007
H26 -0.007 0.006 0.000
H27 0.007 0.005 -0.006
H28 0.005 -0.001 0.002

## FC(F)(F)O[C@@H]1N[C@H]1Oc1ccccc1

Positions:
F1 -0.922 -3.799 2.727
C2 0.315 -3.559 2.280
F3 1.084 -4.575 2.612
F4 0.750 -2.470 2.919
O5 0.357 -3.423 0.943
C6 -0.416 -2.357 0.441
N7 0.004 -1.954 -0.876
C8 0.186 -1.036 0.252
O9 -0.666 0.042 0.400
C10 -0.307 1.179 -0.290
C11 -0.991 2.340 0.058
C12 -0.691 3.528 -0.592
C13 0.285 3.561 -1.586
C14 0.954 2.395 -1.927
C15 0.664 1.192 -1.284
H16 -1.470 -2.430 0.672
H17 -0.799 -1.690 -1.434
H18 1.217 -0.854 0.524
H19 -1.739 2.295 0.835
H20 -1.218 4.431 -0.318
H21 0.517 4.488 -2.089
H22 1.707 2.407 -2.702
H23 1.232 0.197 -1.595

Forces:
F1 -0.007 0.008 -0.002
C2 0.008 -0.013 -0.013
F3 0.000 -0.013 0.003
F4 0.005 0.013 0.000
O5 -0.014 0.008 0.005
C6 -0.004 -0.011 0.016
N7 0.024 -0.015 0.039
C8 -0.033 0.002 -0.009
O9 0.010 -0.023 0.013
C10 0.035 -0.120 0.004
C11 0.029 0.044 -0.037
C12 0.003 -0.029 -0.008
C13 -0.027 0.016 0.019
C14 0.069 -0.078 -0.051
C15 1.260 -2.147 -0.715
H16 0.002 0.002 -0.003
H17 -0.012 0.019 -0.018
H18 0.007 -0.006 0.001
H19 -0.003 -0.012 0.010
H20 -0.003 0.003 0.000
H21 -0.002 -0.013 0.002
H22 -0.006 0.011 0.015
H23 -1.343 2.356 0.730

## CC(=O)C/N=C/C=C\c1ccc(N)cc1

Positions:
C1 -1.120 2.724 -4.087
C2 0.202 2.647 -3.378
O3 1.256 2.545 -3.966
C4 0.188 2.736 -1.859
N5 -0.999 2.140 -1.287
C6 -0.808 1.252 -0.388
C7 -1.933 0.624 0.287
C8 -1.847 -0.390 1.169
C9 -0.651 -1.153 1.537
C10 -0.479 -1.567 2.863
C11 0.642 -2.275 3.261
C12 1.629 -2.617 2.333
N13 2.786 -3.277 2.739
C14 1.451 -2.244 0.999
C15 0.329 -1.527 0.612
H16 -0.953 2.809 -5.156
H17 -1.700 1.830 -3.862
H18 -1.700 3.567 -3.714
H19 0.175 4.126 -1.552
H20 1.125 2.311 -1.485
H21 0.200 0.973 -0.071
H22 -2.899 1.067 0.081
H23 -2.758 -0.676 1.682
H24 -1.233 -1.315 3.597
H25 0.759 -2.566 4.297
H26 2.686 -3.825 3.577
H27 3.257 -3.790 2.012
H28 2.192 -2.523 0.262
H29 0.197 -1.284 -0.434

Forces:
C1 -0.015 -0.039 0.022
C2 -0.057 0.410 0.099
O3 -0.007 -0.066 0.064
C4 -0.281 3.150 0.780
N5 0.189 0.390 -0.152
C6 0.036 -0.028 0.079
C7 0.031 0.017 -0.066
C8 0.012 -0.009 0.014
C9 0.023 -0.007 -0.021
C10 0.009 -0.017 0.025
C11 0.003 0.006 -0.024
C12 0.003 -0.015 0.028
N13 -0.010 -0.003 -0.015
C14 -0.030 0.025 0.007
C15 0.015 -0.003 0.008
H16 0.004 -0.002 -0.001
H17 -0.006 -0.002 -0.010
H18 0.015 0.002 0.003
H19 0.067 -4.118 -0.958
H20 0.012 0.288 0.105
H21 0.001 0.014 0.022
H22 -0.001 0.004 -0.008
H23 -0.009 0.001 0.009
H24 -0.008 0.003 0.001
H25 -0.002 0.004 -0.006
H26 0.002 0.000 0.002
H27 -0.004 0.006 0.006
H28 0.010 -0.006 -0.014
H29 -0.003 -0.003 -0.001

## C#CCBCF

Positions:
C1 0.557 -1.009 2.162
C2 0.223 -0.059 1.499
C3 -0.180 1.056 0.649
B4 -0.310 0.749 -0.884
C5 -0.024 -0.679 -1.425
F6 -0.178 -0.815 -2.803
H7 0.850 -1.833 2.763
H8 0.521 1.890 0.763
H9 -1.138 1.463 0.987
H10 -0.607 1.558 -1.559
H11 0.993 -0.988 -1.161
H12 -0.682 -1.404 -0.933

Forces:
C1 -0.006 0.022 -0.006
C2 0.000 -0.009 0.022
C3 0.041 -0.066 0.027
B4 0.748 -2.051 1.681
C5 -0.007 -0.039 0.082
F6 -0.003 0.014 -0.020
H7 0.001 -0.003 -0.003
H8 -0.001 0.004 -0.002
H9 -0.016 0.008 0.008
H10 -0.783 2.133 -1.777
H11 0.013 -0.011 -0.002
H12 0.011 -0.002 -0.009

## C=C[C@H](C[C@H](C=C)C(=C)C)C(F)(F)F

Positions:
C1 -2.583 0.196 -1.313
C2 -1.529 -0.553 -1.629
C3 -0.773 -1.380 -0.630
C4 0.674 -0.898 -0.471
C5 0.772 0.530 0.069
C6 2.213 0.964 0.099
C7 2.696 2.020 -0.553
C8 0.173 0.731 1.448
C9 0.098 -0.237 2.366
C10 -0.286 2.130 1.732
C11 -0.790 -2.838 -1.032
F12 -0.157 -3.603 -0.131
F13 -2.037 -3.311 -1.136
F14 -0.191 -3.046 -2.213
H15 -3.086 0.797 -2.055
H16 -2.967 0.224 -0.302
H17 -1.156 -0.565 -2.646
H18 -1.283 -1.333 0.332
H19 1.219 -1.581 0.181
H20 1.168 -0.930 -1.443
H21 0.241 1.194 -0.618
H22 2.871 0.359 0.714
H23 1.927 2.764 -1.288
H24 3.741 2.288 -0.493
H25 0.424 -1.249 2.166
H26 -0.296 -0.033 3.352
H27 -1.117 2.394 1.076
H28 0.517 2.841 1.532
H29 -0.606 2.245 2.765

Forces:
C1 0.024 -0.009 -0.031
C2 -0.019 0.007 0.034
C3 0.006 0.006 -0.025
C4 0.009 0.003 0.030
C5 -0.022 -0.039 0.024
C6 -0.257 0.187 -0.208
C7 -2.217 2.050 -2.047
C8 -0.004 -0.019 0.032
C9 0.013 0.007 -0.027
C10 0.018 -0.014 0.008
C11 -0.034 -0.006 0.011
F12 0.000 -0.002 0.000
F13 0.005 0.004 0.007
F14 0.019 0.001 -0.018
H15 -0.005 0.000 -0.002
H16 -0.008 -0.003 0.024
H17 0.009 -0.002 -0.015
H18 -0.005 0.000 0.007
H19 -0.002 -0.001 -0.004
H20 0.008 -0.002 -0.015
H21 0.022 0.014 -0.004
H22 0.067 0.029 0.000
H23 2.449 -2.381 2.346
H24 -0.056 0.151 -0.123
H25 -0.009 0.014 0.010
H26 0.001 -0.005 0.000
H27 -0.012 0.007 -0.005
H28 0.009 0.008 -0.003
H29 -0.007 -0.005 -0.006

## C[C@@H](OO)N(C)C

Positions:
C1 -0.159 -1.512 -1.043
C2 0.159 -0.033 -0.932
O3 -0.798 0.614 -1.746
O4 -0.429 2.012 -1.785
N5 0.101 0.553 0.397
C6 -1.079 0.168 1.157
C7 1.319 0.343 1.159
H8 0.477 -2.080 -0.366
H9 -1.199 -1.707 -0.795
H10 0.024 -1.850 -2.059
H11 1.159 0.177 -1.321
H12 -0.325 2.172 -0.829
H13 -1.962 0.284 0.532
H14 -1.036 -0.783 1.490
H15 -1.176 0.826 2.019
H16 1.274 0.933 2.073
H17 2.178 0.673 0.579
H18 1.468 -0.708 1.443

Forces:
C1 0.007 0.013 0.026
C2 -0.021 0.003 0.000
O3 0.020 -0.014 0.007
O4 0.000 0.017 0.023
N5 0.094 0.092 -0.059
C6 -0.264 3.135 -1.079
C7 -0.038 0.001 -0.002
H8 0.003 -0.002 -0.003
H9 -0.009 0.005 0.000
H10 0.001 -0.015 -0.015
H11 0.001 0.004 -0.002
H12 0.000 -0.014 -0.027
H13 0.007 0.078 0.008
H14 0.182 -3.372 1.155
H15 -0.011 0.083 -0.028
H16 0.002 -0.009 -0.004
H17 0.008 -0.006 -0.001
H18 0.019 0.001 0.002

## CN(CC1CCC1)C(=O)CF

Positions:
C1 -0.354 1.889 -1.364
N2 0.053 1.277 -0.113
C3 -0.890 0.351 0.501
C4 -0.815 -1.041 -0.085
C5 0.439 -1.901 0.194
C6 -0.493 -3.123 0.339
C7 -1.662 -2.145 0.588
C8 1.217 1.533 0.525
O9 1.577 0.943 1.535
C10 2.134 2.594 -0.062
F11 1.456 3.762 -0.374
H12 -1.018 2.738 -1.196
H13 -0.879 1.144 -1.960
H14 0.402 2.190 -1.863
H15 -0.664 0.313 1.566
H16 -1.894 0.764 0.373
H17 -1.023 -1.018 -1.157
H18 0.889 -1.616 1.144
H19 1.214 -1.935 -0.570
H20 -0.266 -3.848 1.118
H21 -0.615 -3.646 -0.608
H22 -2.635 -2.379 0.161
H23 -1.778 -1.938 1.653
H24 2.882 2.818 0.691
H25 2.619 2.229 -0.970

Forces:
C1 -4.967 -1.948 3.236
N2 -0.079 -0.051 0.073
C3 0.037 0.006 0.025
C4 -0.024 0.019 0.029
C5 0.009 0.001 0.011
C6 -0.012 -0.016 0.025
C7 0.015 0.001 -0.015
C8 -0.007 -0.027 0.027
O9 -0.007 0.016 -0.029
C10 0.023 -0.027 -0.029
F11 -0.025 -0.003 -0.030
H12 -0.093 -0.050 0.041
H13 -0.057 0.000 0.051
H14 5.206 2.069 -3.365
H15 -0.008 -0.009 -0.013
H16 0.003 0.003 -0.001
H17 -0.004 -0.004 -0.021
H18 -0.004 -0.002 -0.012
H19 0.001 0.002 0.004
H20 0.006 0.011 -0.013
H21 0.000 -0.004 -0.009
H22 0.007 0.001 0.003
H23 -0.003 -0.001 0.000
H24 -0.006 -0.001 -0.001
H25 -0.010 0.011 0.011